Reaction thermochemistry (calculated, gas phase, 298.15 K, ±3 kJ/mol)

reaction	type	ΔH (kJ/mol)	ΔG (kJ/mol)
CS(=O)(=O)C(=O)CC(=O)O + methane, C → acetic acid, CC(=O)O + CC(=O)S(C)(=O)=O	exchange of groups with methane	-11.9	-26.1
CS(=O)(=O)C(=O)CC(=O)O + methane, C → CCC(=O)S(C)(=O)=O + formic acid, O=CO	exchange of groups with methane	17.6	6.5
CS(=O)(=O)C(=O)CC(=O)O + chlorine, ClCl → O=C(O)CC(=O)S(=O)(=O)CCl + hydrogen chloride, Cl	chlorination of a saturated carbon	-87.4	-85.7
CS(=O)(=O)C(=O)CC(=O)O → CC(=O)S(C)(=O)=O + carbon dioxide, O=C=O	loss of carbon dioxide	-50.0	-97.6
CS(=O)(=O)C(=O)CC(=O)O + methanol, CO → COC(=O)CC(=O)S(C)(=O)=O + water, O	esterification with methanol	-24.1	-18.4
CS(=O)(=O)C(=O)CC(=O)O + chlorine, ClCl → CS(=O)(=O)C(=O)C(Cl)C(=O)O + hydrogen chloride, Cl	chlorination of a saturated carbon	-88.4	-85.5
CS(=O)(=O)C(=O)CC(=O)O + methylamine, CN → CNC(=O)CC(=O)S(C)(=O)=O + water, O	condensation of the acid with methylamine	-37.9	-36.1
N#CC(=O)CC(=O)O + methane, C → CC(=O)C#N + acetic acid, CC(=O)O	exchange of groups with methane	-11.5	-22.1
N#CC(=O)CC(=O)O → CC(=O)C#N + carbon dioxide, O=C=O	loss of carbon dioxide	-49.5	-93.5
N#CC(=O)CC(=O)O + hydrogen, [H][H] → N#CC(O)CC(=O)O	hydrogenation of the C=O bond	-100.4	-60.0
N#CC(=O)CC(=O)O + methane, C → acetonitrile, CC#N + O=CCC(=O)O	exchange of groups with methane	-14.0	-19.9
N#CC(=O)CC(=O)O + methanol, CO → COC(O)(C#N)CC(=O)O	addition of methanol to the carbonyl group	-70.9	-13.3
N#CC(=O)CC(=O)O + hydrogen cyanide, C#N → N#CC(O)(C#N)CC(=O)O	addition of hydrogen cyanide to the carbonyl group	-48.1	2.1
N#CC(=O)CC(=O)O + water, O → N#CC(O)(O)CC(=O)O	hydration of the carbonyl group	-48.9	3.1
N#CC(=O)CC(=O)O + water, O → NC(=O)C(=O)CC(=O)O	addition of water to the C≡N bond	-113.1	-64.1
O=C(O)CC(=O)CC(=O)O + water, O → O=C(O)CC(O)(O)CC(=O)O	hydration of the carbonyl group	-46.7	6.1
O=C(O)CC(=O)CC(=O)O + methanol, CO → COC(=O)CC(=O)CC(=O)O + water, O	esterification with methanol	-21.8	-18.2
O=C(O)CC(=O)CC(=O)O + methylamine, CN → CN=C(CC(=O)O)CC(=O)O + water, O	imine formation with methylamine	-8.3	-5.0
O=C(O)CC(=O)CC(=O)O + hydrogen, [H][H] → O=C(O)CC(O)CC(=O)O	hydrogenation of the C=O bond	-81.9	-45.2
O=C(O)CC(=O)CC(=O)O + methylamine, CN → CNC(=O)CC(=O)CC(=O)O + water, O	condensation of the acid with methylamine	-33.5	-30.4
O=C(O)CC(=O)CC(=O)O + chlorine, ClCl → O=C(O)CC(=O)C(Cl)C(=O)O + hydrogen chloride, Cl	chlorination of a saturated carbon	-90.8	-89.3
O=C(O)CC(=O)CC(=O)O + hydroxylamine, NO → O=C(O)CC(CC(=O)O)=NO + water, O	oxime formation	-51.3	-45.6
O=C(O)CC(=O)CC(=O)O + methane, C → CC(=O)CC(=O)O + acetic acid, CC(=O)O	exchange of groups with methane	2.5	-11.8
C#CC(=O)CCC(=O)C1CC1 + methylamine, CN → C#CC(=O)CCC(=NC)C1CC1 + water, O	imine formation with methylamine	13.2	17.3
C#CC(=O)CCC(=O)C1CC1 + hydroxylamine, NO → C#CC(=O)CCC(=NO)C1CC1 + water, O	oxime formation	-26.3	-19.1
C#CC(=O)CCC(=O)C1CC1 + water, O → C#CC(=O)CCC(O)(O)C1CC1	hydration of the carbonyl group	-13.2	38.9
C#CC(=O)CCC(=O)C1CC1 + chlorine, ClCl → C#CC(=O)CC(Cl)C(=O)C1CC1 + hydrogen chloride, Cl	chlorination of a saturated carbon	-113.1	-110.6
C#CC(=O)CCC(=O)C1CC1 + hydrogen cyanide, C#N → C#CC(O)(C#N)CCC(=O)C1CC1	addition of hydrogen cyanide to the carbonyl group	-31.6	14.4
C#CC(=O)CCC(=O)C1CC1 + methylamine, CN → C#CC(CCC(=O)C1CC1)=NC + water, O	imine formation with methylamine	-22.5	-16.7
C#CC(=O)CCC(=O)C1CC1 + hydrogen cyanide, C#N → C#CC(=O)CCC(O)(C#N)C1CC1	addition of hydrogen cyanide to the carbonyl group	-33.6	13.1
C#CC(=O)CCC(=O)C1CC1 + hydrogen, [H][H] → C#CC(=O)CCC(O)C1CC1	hydrogenation of the C=O bond	-48.4	-11.7
C#CC(=O)CCC(=O)c1ccco1 + nitric acid, O[N+](=O)[O-] → C#CC(=O)CCC(=O)c1ccc([N+](=O)[O-])o1 + water, O	nitration of the aromatic ring with nitric acid	-100.8	-94.0
C#CC(=O)CCC(=O)c1ccco1 + chlorine, ClCl → C#CC(=O)C(Cl)CC(=O)c1ccco1 + hydrogen chloride, Cl	chlorination of a saturated carbon	-109.4	-106.8
C#CC(=O)CCC(=O)c1ccco1 + methanol, CO → C#CC(=O)CCC(O)(OC)c1ccco1	addition of methanol to the carbonyl group	-32.2	24.4
C#CC(=O)CCC(=O)c1ccco1 + methanol, CO → C#CC(O)(CCC(=O)c1ccco1)OC	addition of methanol to the carbonyl group	-40.6	17.1
C#CC(=O)CCC(=O)c1ccco1 + hydrogen, [H][H] → C#CC(O)CCC(=O)c1ccco1	hydrogenation of the C=O bond	-62.9	-26.7
C#CC(=O)CCC(=O)c1ccco1 + methylamine, CN → C#CC(=O)CCC(=NC)c1ccco1 + water, O	imine formation with methylamine	4.5	7.2
C#CC(=O)CCC(=O)c1ccco1 + chlorine, ClCl → C#CC(=O)CCC(=O)c1ccc(Cl)o1 + hydrogen chloride, Cl	chlorination of the aromatic ring	-110.5	-107.8
C#CC(=O)CCC(=O)c1ccco1 + nitric acid, O[N+](=O)[O-] → C#CC(=O)CCC(=O)c1cc([N+](=O)[O-])co1 + water, O	nitration of the aromatic ring with nitric acid	-106.5	-99.8
C#CC(=O)CCC=O + hydrogen peroxide, OO → C#CC(=O)CCC(=O)O + water, O	oxidation of the C(=O)-H group with hydrogen peroxide	-370.6	-364.5
C#CC(=O)CCC=O + water, O → C#CC(O)(O)CCC=O	hydration of the carbonyl group	-20.6	31.4
C#CC(=O)CCC=O + water, O → C#CC(=O)CCC(O)O	hydration of the carbonyl group	-34.0	16.5
C#CC(=O)CCC=O + hydrogen, [H][H] → C#CC(O)CCC=O	hydrogenation of the C=O bond	-63.8	-27.1
C#CC(=O)CCC=O + hydrogen cyanide, C#N → C#CC(O)(C#N)CCC=O	addition of hydrogen cyanide to the carbonyl group	-32.6	16.9
C#CC(=O)CCC=O + hydroxylamine, NO → C#CC(CCC=O)=NO + water, O	oxime formation	-50.4	-45.2
C#CC(=O)CCC=O + hydrogen, [H][H] → C=CC(=O)CCC=O	hydrogenation of the C#C bond to C=C	-189.2	-151.1
C#CC(=O)CCC=O + chlorine, ClCl → C#CC(=O)CC(Cl)C=O + hydrogen chloride, Cl	chlorination of a saturated carbon	-111.3	-109.1
C#CCC(=O)CCC(=O)[Si](C)(C)C + water, O → C#CCC(O)(O)CCC(=O)[Si](C)(C)C	hydration of the carbonyl group	-25.0	28.7
C#CCC(=O)CCC(=O)[Si](C)(C)C + methylamine, CN → C#CCC(=O)CCC(=NC)[Si](C)(C)C + water, O	imine formation with methylamine	-13.6	-6.1
C#CCC(=O)CCC(=O)[Si](C)(C)C + hydroxylamine, NO → C#CCC(CCC(=O)[Si](C)(C)C)=NO + water, O	oxime formation	-39.4	-32.6
C#CCC(=O)CCC(=O)[Si](C)(C)C + methanol, CO → C#CCC(O)(CCC(=O)[Si](C)(C)C)OC	addition of methanol to the carbonyl group	-47.0	12.5
C#CCC(=O)CCC(=O)[Si](C)(C)C + chlorine, ClCl → C#CC(Cl)C(=O)CCC(=O)[Si](C)(C)C + hydrogen chloride, Cl	chlorination of a saturated carbon	-98.1	-94.3
C#CCC(=O)CCC(=O)[Si](C)(C)C + hydrogen, [H][H] → C#CCC(O)CCC(=O)[Si](C)(C)C	hydrogenation of the C=O bond	-62.8	-24.0
C#CCC(=O)CCC(=O)[Si](C)(C)C + methanol, CO → C#CCC(=O)CCC(O)(OC)[Si](C)(C)C	addition of methanol to the carbonyl group	-34.4	24.1
C#CCC(=O)CCC(=O)[Si](C)(C)C + methane, C → C#CCC(=O)CCC + C[Si](C)(C)C=O	exchange of groups with methane	56.4	41.7
C#CCC(=O)CCC=O + hydrogen, [H][H] → C#CCC(O)CCC=O	hydrogenation of the C=O bond	-65.1	-28.2
C#CCC(=O)CCC=O + methylamine, CN → C#CCC(CCC=O)=NC + water, O	imine formation with methylamine	2.7	6.5
C#CCC(=O)CCC=O + water, O → C#CCC(O)(O)CCC=O	hydration of the carbonyl group	-20.2	30.9
C#CCC(=O)CCC=O + methane, C → propyne, C#CC + CC(=O)CCC=O	exchange of groups with methane	2.0	-4.3
C#CCC(=O)CCC=O + hydrogen, [H][H] → C=CCC(=O)CCC=O	hydrogenation of the C#C bond to C=C	-170.7	-134.3
C#CCC(=O)CCC=O + hydrogen, [H][H] → C#CCC(=O)CCCO	hydrogenation of the C=O bond	-66.3	-28.6
C#CCC(=O)CCC=O + water, O → C#CCC(=O)CCC(O)O	hydration of the carbonyl group	-31.0	19.3
C#CCC(=O)CCC=O + chlorine, ClCl → C#CCC(=O)CC(Cl)C=O + hydrogen chloride, Cl	chlorination of a saturated carbon	-113.1	-111.0